# Geometry and vibrations (calculated, gas phase, Å, at the energy minimum)

## CC(C)[C@@H](CO)CC1CC1, C9H18O

Harmonic vibrations (cm^-1): 37, 62, 87, 129, 143, 194, 233, 245, 254, 288, 329, 367, 390, 405, 445, 494, 618, 784, 791, 821, 842, 886, 904, 928, 942, 964, 976, 997, 1008, 1047, 1076, 1088, 1107, 1137, 1142, 1160, 1192, 1198, 1205, 1223, 1238, 1260, 1284, 1304, 1345, 1357, 1378, 1397, 1405, 1420, 1428, 1452, 1473, 1489, 1494, 1504, 1510, 1518, 1521, 1542, 2986, 3024, 3026, 3033, 3035, 3042, 3068, 3084, 3094, 3101, 3122, 3126, 3138, 3139, 3145, 3224, 3238, 3858
Zero-point energy: 7.001 eV
Entropy at 298.15 K (vibrations below 60 cm^-1 counted as 60): 447.9 J/(mol K)
Rotational constants (GHz): 2.122, 0.794, 0.635

28
CC(C)[C@@H](CO)CC1CC1
H 0.068 1.558 0.068
H 0.752 0.133 2.763
H 2.615 2.043 0.020
H -1.867 -1.777 -1.564
C -3.246 -1.131 0.056
H -2.485 0.918 -0.200
H -0.454 0.416 -2.024
C 0.324 0.493 -0.025
C -2.159 -0.114 -0.139
C -2.566 -1.004 -1.280
H -3.007 -1.995 0.659
C -0.835 -0.330 0.548
H -0.954 -0.091 1.606
H 2.447 0.594 2.734
H -0.576 -1.391 0.490
O 0.895 -1.126 -1.686
H 0.965 -1.300 -2.626
C 1.495 0.707 2.214
H 1.831 -0.815 0.742
C 1.628 0.259 0.760
H 3.060 0.573 -0.857
C 0.493 0.231 -1.512
H 1.241 0.906 -1.932
H -3.133 -0.575 -2.093
H 3.702 0.867 0.752
C 2.817 0.974 0.124
H -4.265 -0.786 0.139
H 1.213 1.761 2.264

## CC(C)[C@@H](CO)CC1CCC1, C10H20O

Harmonic vibrations (cm^-1): 22, 49, 66, 91, 142, 165, 200, 226, 240, 244, 279, 282, 332, 383, 410, 465, 515, 552, 640, 770, 775, 796, 850, 908, 926, 931, 938, 957, 970, 983, 1007, 1027, 1037, 1064, 1085, 1128, 1149, 1156, 1188, 1202, 1210, 1219, 1255, 1259, 1263, 1265, 1274, 1283, 1305, 1314, 1345, 1363, 1386, 1394, 1404, 1416, 1424, 1456, 1482, 1487, 1491, 1493, 1506, 1512, 1516, 1518, 1530, 3003, 3010, 3020, 3028, 3033, 3039, 3046, 3050, 3054, 3055, 3066, 3067, 3100, 3105, 3107, 3110, 3110, 3112, 3129, 3860
Zero-point energy: 7.788 eV
Entropy at 298.15 K (vibrations below 60 cm^-1 counted as 60): 473.2 J/(mol K)
Rotational constants (GHz): 1.550, 0.596, 0.520

31
CC(C)[C@@H](CO)CC1CCC1
C -0.312 -2.128 -1.321
H 0.718 0.498 -1.067
C -0.239 0.386 -0.551
H 1.817 3.044 1.719
H 2.642 -0.561 1.169
H -1.991 -0.335 -3.226
H 0.069 2.879 1.636
C 2.515 0.507 0.990
H 0.773 -2.015 -1.362
H -0.562 -2.879 -0.575
H -2.074 -0.235 1.287
C 0.010 0.155 0.942
H 2.622 0.685 -0.081
H 0.284 -0.896 1.084
H 1.045 2.707 0.175
C -0.915 -2.276 -2.735
O -1.060 0.014 3.077
H -1.894 0.081 3.544
C 1.167 0.996 1.510
H -0.301 -2.734 -3.507
C -1.277 0.376 1.718
C -0.993 -0.742 -1.225
H 3.330 1.032 1.489
H -0.218 -0.257 -3.202
C 1.008 2.490 1.243
H 1.155 0.843 2.591
H -0.778 1.328 -0.697
H -1.993 -0.859 -0.800
H -1.878 -2.785 -2.701
C -1.092 -0.743 -2.767
H -1.581 1.425 1.643

## CC(C)[C@@H](CO)CP(C)C, C8H19OP

Harmonic vibrations (cm^-1): 35, 61, 72, 117, 142, 189, 196, 209, 216, 235, 250, 256, 282, 295, 331, 357, 444, 458, 511, 547, 689, 735, 762, 797, 827, 844, 879, 906, 923, 932, 966, 971, 990, 1039, 1050, 1086, 1124, 1176, 1178, 1214, 1241, 1283, 1300, 1317, 1330, 1347, 1373, 1396, 1405, 1408, 1424, 1436, 1458, 1468, 1469, 1476, 1483, 1493, 1505, 1509, 1514, 1518, 3003, 3010, 3014, 3022, 3024, 3025, 3029, 3035, 3067, 3083, 3103, 3106, 3108, 3111, 3112, 3115, 3128, 3130, 3726
Zero-point energy: 7.092 eV
Entropy at 298.15 K (vibrations below 60 cm^-1 counted as 60): 484.0 J/(mol K)
Rotational constants (GHz): 1.405, 0.693, 0.585

29
CC(C)[C@@H](CO)CP(C)C
H 1.115 -2.409 -3.397
C 0.880 2.338 1.319
H 1.003 0.684 -0.911
H -1.043 2.091 -0.924
H 1.627 -0.189 2.098
H -0.864 1.560 2.262
H 1.869 -0.857 -3.036
H -2.209 0.343 -1.771
C 0.723 0.183 2.582
H 0.373 3.068 0.690
C -0.840 -2.592 -1.050
H -1.741 -2.371 -0.480
O -2.620 0.748 -0.998
H -1.087 -3.356 -1.786
H 1.212 2.851 2.222
H -2.129 2.032 0.464
C -0.023 1.163 1.684
H 0.099 -0.675 2.837
H 1.772 1.998 0.792
H 1.085 -0.779 0.066
C 1.314 -1.690 -2.604
H -0.074 -2.981 -0.376
C -1.605 1.417 -0.268
C 0.402 -0.124 -0.482
C -0.651 0.469 0.460
H -1.273 -0.345 0.847
H 1.928 -2.166 -1.837
P -0.269 -1.078 -1.912
H 1.026 0.668 3.509

## CC(C)[C@@H](CO)Cc1cccs1, C10H16OS

Harmonic vibrations (cm^-1): 39, 63, 84, 92, 148, 187, 226, 232, 245, 270, 335, 383, 394, 416, 425, 468, 518, 560, 598, 665, 699, 713, 758, 808, 841, 870, 884, 915, 917, 932, 955, 974, 995, 1054, 1059, 1091, 1106, 1127, 1168, 1191, 1198, 1205, 1251, 1281, 1306, 1314, 1361, 1375, 1379, 1395, 1404, 1412, 1424, 1434, 1480, 1485, 1493, 1507, 1510, 1515, 1532, 1569, 2989, 2998, 3023, 3025, 3046, 3056, 3093, 3096, 3102, 3105, 3111, 3129, 3200, 3224, 3255, 3803
Zero-point energy: 6.601 eV
Entropy at 298.15 K (vibrations below 60 cm^-1 counted as 60): 467.6 J/(mol K)
Rotational constants (GHz): 1.306, 0.601, 0.505

28
CC(C)[C@@H](CO)Cc1cccs1
H -0.829 0.060 -2.702
O -1.635 -0.861 -1.115
H -0.428 2.354 0.039
H 0.860 1.309 -1.670
C -1.474 -0.653 3.263
C 2.596 -0.228 -0.209
H 0.495 -1.737 -2.496
C -2.483 0.075 2.702
H 3.240 -1.106 -0.161
H 2.522 0.174 0.801
H 1.073 1.768 0.715
H -2.661 1.556 1.061
H 3.096 0.518 -0.832
H 1.855 -0.668 -2.876
H 0.738 -1.286 -0.110
C 1.433 -1.335 -2.120
H -1.528 -1.344 4.086
C -2.027 0.889 1.627
C -0.684 0.761 1.378
H -1.849 -0.676 -0.197
C 0.115 1.446 0.310
C 1.239 -0.600 -0.797
H -3.505 0.038 3.044
H -1.655 1.156 -1.605
H 2.125 -2.168 -1.991
C 0.341 0.631 -0.980
S 0.021 -0.356 2.483
C -0.992 0.284 -1.650

## CC(C)C[C@@H](C=O)CO, C7H14O2

Harmonic vibrations (cm^-1): 49, 70, 96, 156, 184, 229, 237, 264, 290, 318, 363, 419, 432, 505, 550, 737, 807, 838, 884, 926, 934, 962, 978, 993, 1048, 1060, 1126, 1159, 1177, 1205, 1221, 1260, 1292, 1348, 1368, 1381, 1400, 1404, 1409, 1420, 1424, 1437, 1481, 1495, 1502, 1511, 1513, 1518, 1764, 2928, 3010, 3020, 3026, 3028, 3034, 3041, 3078, 3098, 3104, 3107, 3110, 3114, 3806
Zero-point energy: 5.557 eV
Entropy at 298.15 K (vibrations below 60 cm^-1 counted as 60): 423.6 J/(mol K)
Rotational constants (GHz): 2.648, 0.894, 0.842

23
CC(C)C[C@@H](C=O)CO
H -1.449 -1.045 0.459
C -0.450 -0.481 -2.048
C 0.529 0.248 -1.136
H 0.207 1.287 -1.035
C 0.586 -0.368 0.261
H -1.476 -0.421 -1.687
H 2.634 0.774 -1.109
H -1.636 1.400 0.222
H 0.971 -1.390 0.178
H 1.302 0.197 0.862
H -2.320 0.865 1.756
O -0.520 1.887 1.828
O -0.648 -0.513 3.409
C -1.389 0.972 1.192
H -0.410 1.566 2.727
H 2.285 -0.777 -1.875
H -0.182 -2.116 2.298
C 1.925 0.246 -1.746
C -0.520 -1.064 2.339
C -0.754 -0.400 1.009
H -0.182 -1.537 -2.128
H -0.430 -0.056 -3.051
H 1.926 0.726 -2.724

## CC(C)C[C@@H](CO)C(=O)O, C7H14O3

Harmonic vibrations (cm^-1): 45, 60, 94, 128, 169, 195, 235, 257, 268, 300, 326, 403, 427, 479, 512, 533, 605, 648, 738, 804, 854, 864, 934, 974, 976, 1025, 1030, 1084, 1111, 1153, 1161, 1184, 1205, 1242, 1248, 1306, 1335, 1345, 1380, 1390, 1398, 1408, 1423, 1429, 1444, 1489, 1497, 1502, 1508, 1513, 1519, 1794, 3020, 3022, 3027, 3028, 3032, 3063, 3080, 3100, 3105, 3112, 3114, 3116, 3768, 3807
Zero-point energy: 5.725 eV
Entropy at 298.15 K (vibrations below 60 cm^-1 counted as 60): 441.4 J/(mol K)
Rotational constants (GHz): 1.861, 0.792, 0.646

24
CC(C)C[C@@H](CO)C(=O)O
C -0.281 -0.617 -0.883
H 2.220 0.438 -0.294
C 0.178 1.739 2.186
C -1.522 -0.809 -1.715
H 0.478 -0.202 -1.551
O -2.132 -1.843 -1.841
H 1.548 2.069 -0.233
H 2.618 1.501 1.049
C -0.574 0.388 0.240
H -2.703 0.104 -2.832
H 0.894 -0.206 1.691
H -0.924 1.319 -0.210
H -0.389 -3.104 -1.778
O -1.909 0.325 -2.328
O 0.463 -2.888 -1.388
H -0.090 2.675 1.692
H -0.688 1.398 2.752
H -0.536 -2.357 0.351
C 0.200 -1.962 -0.356
H 1.138 -1.825 0.177
C 0.610 0.703 1.156
H 0.982 1.951 2.891
H -1.399 0.003 0.849
C 1.818 1.201 0.372